## Bond dissociation enthalpies (calculated, isolated molecules, 298.15 K, ±2 kJ/mol)

### CN(CC=O)C(=O)CN

bond  radicals formed                            bond dissociation enthalpy (kJ/mol)
C-N   methyl radical, [CH3] + NCC(=O)[N]CC=O     371.9
C-N   C[N]C(=O)CN + [CH2]C=O                     344.1
C-C   [CH2]N(C)C(=O)CN + formyl radical, [CH]=O  314.4
C-N   C[N]CC=O + NC[C]=O                         380.6
C-C   CN([C]=O)CC=O + [CH2]N                     335.7
C-N   [CH2]C(=O)N(C)CC=O + amino radical, [NH2]  348.3
C-H   [CH2]N(CC=O)C(=O)CN + hydrogen atom, [H]   391.4
C-H   CN([CH]C=O)C(=O)CN + hydrogen atom, [H]    347.5
C-H   CN(C[C]=O)C(=O)CN + hydrogen atom, [H]     374.2
C-H   CN(CC=O)C(=O)[CH]N + hydrogen atom, [H]    339.1
N-H   CN(CC=O)C(=O)C[NH] + hydrogen atom, [H]    418.6

### CN(CC=O)C(=O)CO

bond  radicals formed                              bond dissociation enthalpy (kJ/mol)
C-N   methyl radical, [CH3] + O=CC[N]C(=O)CO       380.9
C-N   C[N]C(=O)CO + [CH2]C=O                       350.1
C-C   [CH2]N(C)C(=O)CO + formyl radical, [CH]=O    315.3
C-N   C[N]CC=O + O=[C]CO                           395.5
C-C   CN([C]=O)CC=O + [CH2]O                       359.4
C-O   [CH2]C(=O)N(C)CC=O + hydroxyl radical, [OH]  389.8
C-H   [CH2]N(CC=O)C(=O)CO + hydrogen atom, [H]     394.3
C-H   CN([CH]C=O)C(=O)CO + hydrogen atom, [H]      349.2
C-H   CN(C[C]=O)C(=O)CO + hydrogen atom, [H]       375.1
C-H   CN(CC=O)C(=O)[CH]O + hydrogen atom, [H]      356.0
O-H   CN(CC=O)C(=O)C[O] + hydrogen atom, [H]       458.1

### CN(CC=O)C(=O)CS

bond  radicals formed                              bond dissociation enthalpy (kJ/mol)
C-N   methyl radical, [CH3] + O=CC[N]C(=O)CS       379.8
C-N   C[N]C(=O)CS + [CH2]C=O                       343.6
C-C   [CH2]N(C)C(=O)CS + formyl radical, [CH]=O    315.6
C-N   C[N]CC=O + O=[C]CS                           382.3
C-C   CN([C]=O)CC=O + [CH2]S                       333.2
C-S   [CH2]C(=O)N(C)CC=O + sulfanyl radical, [SH]  295.5
C-H   [CH2]N(CC=O)C(=O)CS + hydrogen atom, [H]     393.4
C-H   CN([CH]C=O)C(=O)CS + hydrogen atom, [H]      345.7
C-H   CN(C[C]=O)C(=O)CS + hydrogen atom, [H]       374.5
C-H   CN(CC=O)C(=O)[CH]S + hydrogen atom, [H]      353.9
S-H   CN(CC=O)C(=O)C[S] + hydrogen atom, [H]       367.1

### CN(CC=O)C(=O)CS(C)(=O)=O

bond  radicals formed                                     bond dissociation enthalpy (kJ/mol)
C-N   methyl radical, [CH3] + CS(=O)(=O)CC(=O)[N]CC=O     386.9
C-N   C[N]C(=O)CS(C)(=O)=O + [CH2]C=O                     348.4
C-C   [CH2]N(C)C(=O)CS(C)(=O)=O + formyl radical, [CH]=O  317.9
C-N   C[N]CC=O + CS(=O)(=O)C[C]=O                         400.9
C-C   CN([C]=O)CC=O + [CH2]S(C)(=O)=O                     376.0
C-S   [CH2]C(=O)N(C)CC=O + C[S](=O)=O                     288.6
C-S   CN(CC=O)C(=O)C[S](=O)=O + methyl radical, [CH3]     313.0
C-H   [CH2]N(CC=O)C(=O)CS(C)(=O)=O + hydrogen atom, [H]   398.0
C-H   CN([CH]C=O)C(=O)CS(C)(=O)=O + hydrogen atom, [H]    352.5
C-H   CN(C[C]=O)C(=O)CS(C)(=O)=O + hydrogen atom, [H]     376.4
C-H   CN(CC=O)C(=O)[CH]S(C)(=O)=O + hydrogen atom, [H]    425.7
C-H   [CH2]S(=O)(=O)CC(=O)N(C)CC=O + hydrogen atom, [H]   438.5

### CN(CCC#N)C(=O)CC1CC1

bond  radicals formed                                bond dissociation enthalpy (kJ/mol)
C-N   methyl radical, [CH3] + N#CCC[N]C(=O)CC1CC1    374.4
C-N   C[N]C(=O)CC1CC1 + [CH2]CC#N                    382.5
C-C   [CH2]N(C)C(=O)CC1CC1 + [CH2]C#N                324.6
C-C   [CH2]CN(C)C(=O)CC1CC1 + [C]#N                  513.6
C-N   C[N]CCC#N + O=[C]CC1CC1                        379.5
C-C   CN([C]=O)CCC#N + [CH2]C1CC1                    349.3
C-C   [CH2]C(=O)N(C)CCC#N + [CH]1CC1                 396.2
C-H   [CH2]N(CCC#N)C(=O)CC1CC1 + hydrogen atom, [H]  387.9
C-H   CN([CH]CC#N)C(=O)CC1CC1 + hydrogen atom, [H]   402.3
C-H   CN(C[CH]C#N)C(=O)CC1CC1 + hydrogen atom, [H]   396.7
C-H   CN(CCC#N)C(=O)[CH]C1CC1 + hydrogen atom, [H]   377.9
C-H   CN(CCC#N)C(=O)C[C]1CC1 + hydrogen atom, [H]    440.8
C-H   CN(CCC#N)C(=O)CC1[CH]C1 + hydrogen atom, [H]   454.3

### CN(CCC#N)C(=O)Cc1ccc([N+](=O)[O-])cc1

bond  radicals formed                                                 bond dissociation enthalpy (kJ/mol)
C-N   methyl radical, [CH3] + N#CCC[N]C(=O)Cc1ccc([N+](=O)[O-])cc1    382.6
C-N   C[N]C(=O)Cc1ccc([N+](=O)[O-])cc1 + [CH2]CC#N                    383.9
C-C   [CH2]N(C)C(=O)Cc1ccc([N+](=O)[O-])cc1 + [CH2]C#N                319.5
C-C   [CH2]CN(C)C(=O)Cc1ccc([N+](=O)[O-])cc1 + [C]#N                  511.3
C-N   C[N]CCC#N + O=[C]Cc1ccc([N+](=O)[O-])cc1                        385.2
C-C   CN([C]=O)CCC#N + [CH2]c1ccc([N+](=O)[O-])cc1                    308.2
C-C   [CH2]C(=O)N(C)CCC#N + O=[N+]([O-])c1cc[c]cc1                    418.3
C-H   [CH2]N(CCC#N)C(=O)Cc1ccc([N+](=O)[O-])cc1 + hydrogen atom, [H]  391.4
C-H   CN([CH]CC#N)C(=O)Cc1ccc([N+](=O)[O-])cc1 + hydrogen atom, [H]   404.9
C-H   CN(C[CH]C#N)C(=O)Cc1ccc([N+](=O)[O-])cc1 + hydrogen atom, [H]   397.9
C-H   CN(CCC#N)C(=O)[CH]c1ccc([N+](=O)[O-])cc1 + hydrogen atom, [H]   359.8
C-H   CN(CCC#N)C(=O)Cc1[c]cc([N+](=O)[O-])cc1 + hydrogen atom, [H]    473.5
C-H   CN(CCC#N)C(=O)Cc1c[c]c([N+](=O)[O-])cc1 + hydrogen atom, [H]    483.2
C-N   CN(CCC#N)C(=O)Cc1cc[c]cc1 + O=[N+][O-]                          307.7

### CN(CCCO)C(=O)CC(C)(C)C

bond  radicals formed                                     bond dissociation enthalpy (kJ/mol)
C-N   methyl radical, [CH3] + CC(C)(C)CC(=O)[N]CCCO       368.0
C-N   C[N]C(=O)CC(C)(C)C + [CH2]CCO                       377.4
C-C   [CH2]N(C)C(=O)CC(C)(C)C + [CH2]CO                   343.9
C-C   [CH2]CN(C)C(=O)CC(C)(C)C + [CH2]O                   369.5
C-O   [CH2]CCN(C)C(=O)CC(C)(C)C + hydroxyl radical, [OH]  397.0
C-N   C[N]CCCO + CC(C)(C)C[C]=O                           365.4
C-C   CN([C]=O)CCCO + [CH2]C(C)(C)C                       345.4
C-C   [CH2]C(=O)N(C)CCCO + tert-butyl radical, C[C](C)C   329.7
C-C   C[C](C)CC(=O)N(C)CCCO + methyl radical, [CH3]       360.2
C-H   [CH2]N(CCCO)C(=O)CC(C)(C)C + hydrogen atom, [H]     385.6
C-H   CN([CH]CCO)C(=O)CC(C)(C)C + hydrogen atom, [H]      393.6
C-H   CN(C[CH]CO)C(=O)CC(C)(C)C + hydrogen atom, [H]      419.4
C-H   CN(CC[CH]O)C(=O)CC(C)(C)C + hydrogen atom, [H]      382.0
O-H   CN(CCC[O])C(=O)CC(C)(C)C + hydrogen atom, [H]       439.0
C-H   CN(CCCO)C(=O)[CH]C(C)(C)C + hydrogen atom, [H]      396.2
C-H   [CH2]C(C)(C)CC(=O)N(C)CCCO + hydrogen atom, [H]     412.7

### CN(CCCl)C(=O)CCO

bond  radicals formed                               bond dissociation enthalpy (kJ/mol)
C-N   methyl radical, [CH3] + O=C(CCO)[N]CCCl       382.2
C-N   C[N]C(=O)CCO + [CH2]CCl                       380.2
C-C   [CH2]N(C)C(=O)CCO + [CH2]Cl                   340.1
C-Cl  [CH2]CN(C)C(=O)CCO + chlorine atom, [Cl]      359.6
C-N   C[N]CCCl + O=[C]CCO                           389.5
C-C   CN([C]=O)CCCl + [CH2]CO                       376.3
C-C   [CH2]C(=O)N(C)CCCl + [CH2]O                   362.5
C-O   [CH2]CC(=O)N(C)CCCl + hydroxyl radical, [OH]  407.8
C-H   [CH2]N(CCCl)C(=O)CCO + hydrogen atom, [H]     388.6
C-H   CN([CH]CCl)C(=O)CCO + hydrogen atom, [H]      383.2
C-H   CN(C[CH]Cl)C(=O)CCO + hydrogen atom, [H]      412.7
C-H   CN(CCCl)C(=O)[CH]CO + hydrogen atom, [H]      403.4
C-H   CN(CCCl)C(=O)C[CH]O + hydrogen atom, [H]      396.4
O-H   CN(CCCl)C(=O)CC[O] + hydrogen atom, [H]       455.9